Computed electron affinities of radicals (isolated molecules, 298.15 K, ±0.6 kcal/mol)

radical,anion,electron affinity (kcal/mol)
C=CC[N]C=Cc1ccc(Cl)cc1,C=CC[N-]C=Cc1ccc(Cl)cc1,44.0